## Conformers (calculated, isolated molecules, atoms numbered as in the SMILES, hydrogens last, from a machine-learned potential, ±0.1 kcal/mol)

### O[C@H]1[C@H]2CCC[C@@H]2[C@@H]1[C@H](O/C=N/[C@H]1CCCN1)c1nnn[nH]1

conformer: shape, ΔE (kcal/mol)
1: H23-O1-C2-C3 -165°; C7-C8-C9-O10 -164°; C8-C9-O10-C11 165°; C9-O10-C11-N12 -8°; C11-N12-C13-C14 138°; hydrogen bond N22-H···N12 2.20 Å; hydrogen bond N22-H···N17 2.09 Å, 0.00
2: H23-O1-C2-C3 -43°; C7-C8-C9-O10 -166°; C8-C9-O10-C11 165°; C9-O10-C11-N12 -7°; C11-N12-C13-C14 138°; hydrogen bond N22-H···N12 2.20 Å; hydrogen bond N22-H···N17 2.12 Å, 0.76
3: H23-O1-C2-C3 -170°; C7-C8-C9-O10 -139°; C8-C9-O10-C11 -42°; C9-O10-C11-N12 -20°; C11-N12-C13-C14 136°; hydrogen bond O1-H···N17 2.05 Å; hydrogen bond N22-H···N12 2.15 Å, 1.63
4: H23-O1-C2-C3 -171°; C7-C8-C9-O10 -51°; C8-C9-O10-C11 160°; C9-O10-C11-N12 0°; C11-N12-C13-C14 108°; hydrogen bond N22-H···N12 2.22 Å, 3.78
5: H23-O1-C2-C3 -172°; C7-C8-C9-O10 -162°; C8-C9-O10-C11 106°; C9-O10-C11-N12 -3°; C11-N12-C13-C14 -119°, 4.97

### O[C@H]1CC(C(F)(F)F)(C(F)(F)F)C[C@]1(Cl)OCc1cnn[nH]1

1: H23-O1-C2-C3 -66°; C3-C4-C5-F6 65°; C3-C4-C9-F10 -178°; C13-C14-O16-C17 -172°; C14-O16-C17-C18 -175°, 0.00
2: H23-O1-C2-C3 -66°; C3-C4-C5-F6 -56°; C3-C4-C9-F10 66°; C13-C14-O16-C17 -173°; C14-O16-C17-C18 -172°, 0.01
3: H23-O1-C2-C3 -64°; C3-C4-C5-F6 67°; C3-C4-C9-F10 65°; C13-C14-O16-C17 -170°; C14-O16-C17-C18 97°, 0.28
4: H23-O1-C2-C3 -63°; C3-C4-C5-F6 -172°; C3-C4-C9-F10 -177°; C13-C14-O16-C17 -161°; C14-O16-C17-C18 -73°, 0.97
5: H23-O1-C2-C3 -169°; C3-C4-C5-F6 176°; C3-C4-C9-F10 -68°; C13-C14-O16-C17 -175°; C14-O16-C17-C18 100°, 1.33